Bond dissociation enthalpy by substituent, calculated (isolated molecules, 298.15 K, ±2 kJ/mol)

substituent	molecule	product	bond dissociation enthalpy (kJ/mol)
cyano	N#CCOC(=O)CC1CC1	N#CCOC(=O)[CH]C1CC1 + [H]	376.0
hydroxy	O=C(CC1CC1)OCO	O=C([CH]C1CC1)OCO + [H]	376.1
acetamido	CC(=O)NCOC(=O)CC1CC1	CC(=O)NCOC(=O)[CH]C1CC1 + [H]	376.3
chloro	O=C(CC1CC1)OCCl	O=C([CH]C1CC1)OCCl + [H]	376.3
mercapto	O=C(CC1CC1)OCS	O=C([CH]C1CC1)OCS + [H]	376.5
methoxy	COCOC(=O)CC1CC1	COCOC(=O)[CH]C1CC1 + [H]	376.7
amino	NCOC(=O)CC1CC1	NCOC(=O)[CH]C1CC1 + [H]	377.4
methyl	CCOC(=O)CC1CC1	CCOC(=O)[CH]C1CC1 + [H]	377.5
H	COC(=O)CC1CC1	COC(=O)[CH]C1CC1 + [H]	377.5
dimethylamino	CN(C)COC(=O)CC1CC1	CN(C)COC(=O)[CH]C1CC1 + [H]	377.6
carbamoyl	NC(=O)COC(=O)CC1CC1	NC(=O)COC(=O)[CH]C1CC1 + [H]	377.8
cyclopropyl	O=C(CC1CC1)OCC1CC1	O=C([CH]C1CC1)OCC1CC1 + [H]	377.8
phenyl	O=C(CC1CC1)OCc1ccccc1	O=C([CH]C1CC1)OCc1ccccc1 + [H]	377.9
ethynyl	C#CCOC(=O)CC1CC1	C#CCOC(=O)[CH]C1CC1 + [H]	378.0
4-methylphenyl	Cc1ccc(COC(=O)CC2CC2)cc1	Cc1ccc(COC(=O)[CH]C2CC2)cc1 + [H]	378.1
methoxycarbonyl	COC(=O)COC(=O)CC1CC1	COC(=O)COC(=O)[CH]C1CC1 + [H]	378.3
acetyl	CC(=O)COC(=O)CC1CC1	CC(=O)COC(=O)[CH]C1CC1 + [H]	378.4
bromo	O=C(CC1CC1)OCBr	O=C([CH]C1CC1)OCBr + [H]	378.4
vinyl	C=CCOC(=O)CC1CC1	C=CCOC(=O)[CH]C1CC1 + [H]	378.6
ethyl	CCCOC(=O)CC1CC1	CCCOC(=O)[CH]C1CC1 + [H]	379.1